Heats of reaction, calculated (isolated molecules, 298.15 K, ±3 kJ/mol)

reaction: type | heat of reaction (kJ/mol) | ΔG (kJ/mol)
C=CCOC(=O)C(N)Cl + Cl (hydrogen chloride) = CC(Cl)COC(=O)C(N)Cl: addition of hydrogen chloride to the C=C bond | -72 | -26
CCCC(=O)OCC(=O)OC + O (water) = CCCC(=O)OCC(=O)O + CO (methanol): hydrolysis of the C(=O)-O bond | 22 | 16
C#CCCON=O + O (water) = C#CCCO ((2-hydroxyethyl)acetylene) + O=NO: hydrolysis of the nitrite | 18 | 15